Computed conformers (gas phase, atoms numbered as in the SMILES, hydrogens last, machine-learned potential, ±0.004 eV):

NC(=O)N1C[C@H](Br)CC1=O

{"conformer": "1", "shape": "H11-N1-C2-O3 -177°; N1-C2-N4-C5 179°; hydrogen bond N1-H···O10 1.93 Å", "relative_energy_ev": 0.000}
{"conformer": "2", "shape": "H11-N1-C2-O3 176°; N1-C2-N4-C5 179°; hydrogen bond N1-H···O10 1.93 Å", "relative_energy_ev": 0.019}

COC(=O)c1c(C(C)C)ncc(B(O)O)c1Br

{"conformer": "1", "shape": "C1-O2-C3-O4 0°; O2-C3-C5-C6 83°; C5-C6-C7-C8 128°; C11-C12-B13-O14 -177°; C12-B13-O14-H29 -1°", "relative_energy_ev": 0.000}
{"conformer": "2", "shape": "C1-O2-C3-O4 3°; O2-C3-C5-C6 -96°; C5-C6-C7-C8 -103°; C11-C12-B13-O14 -166°; C12-B13-O14-H29 179°", "relative_energy_ev": 0.238}
{"conformer": "3", "shape": "C1-O2-C3-O4 2°; O2-C3-C5-C6 -89°; C5-C6-C7-C8 -131°; C11-C12-B13-O14 162°; C12-B13-O14-H29 -179°", "relative_energy_ev": 0.243}
{"conformer": "4", "shape": "C1-O2-C3-O4 -179°; O2-C3-C5-C6 -94°; C5-C6-C7-C8 -103°; C11-C12-B13-O14 -168°; C12-B13-O14-H29 178°", "relative_energy_ev": 0.459}

c1cc(N[C@H]2C[C@@H]2Oc2ncco2)ncn1

{"conformer": "1", "shape": "C2-C3-N4-C5 -13°; C3-N4-C5-C6 80°; C6-C7-O8-C9 -150°; C7-O8-C9-N10 0°", "relative_energy_ev": 0.000}
{"conformer": "2", "shape": "C2-C3-N4-C5 24°; C3-N4-C5-C6 -162°; C6-C7-O8-C9 -165°; C7-O8-C9-N10 0°", "relative_energy_ev": 0.002}
{"conformer": "3", "shape": "C2-C3-N4-C5 14°; C3-N4-C5-C6 -152°; C6-C7-O8-C9 84°; C7-O8-C9-N10 2°", "relative_energy_ev": 0.034}